# Conformers (calculated, gas phase, atoms numbered as in the SMILES, hydrogens last, from a machine-learned potential, ±0.1 kcal/mol)

## O=C(C[N+](=O)[O-])OCBr

| conformer | shape | energy above the lowest (kcal/mol) |
| --- | --- | --- |
| 1 | O1-C2-C3-N4 -9°; C2-C3-N4-O5 96°; O1-C2-O7-C8 -3°; C2-O7-C8-Br9 -84° | 0.00 |
| 2 | O1-C2-C3-N4 -143°; C2-C3-N4-O5 59°; O1-C2-O7-C8 0°; C2-O7-C8-Br9 -84° | 0.12 |
| 3 | O1-C2-C3-N4 0°; C2-C3-N4-O5 89°; O1-C2-O7-C8 0°; C2-O7-C8-Br9 180° | 1.88 |

## O=C(C[N+](=O)[O-])OCC1CC1

| conformer | shape | energy above the lowest (kcal/mol) |
| --- | --- | --- |
| 1 | O1-C2-C3-N4 -2°; C2-C3-N4-O5 -89°; O1-C2-O7-C8 -2°; C2-O7-C8-C9 -94°; O7-C8-C9-C10 84° | 0.00 |
| 2 | O1-C2-C3-N4 174°; C2-C3-N4-O5 92°; O1-C2-O7-C8 1°; C2-O7-C8-C9 94°; O7-C8-C9-C10 -85° | 0.02 |
| 3 | O1-C2-C3-N4 4°; C2-C3-N4-O5 86°; O1-C2-O7-C8 1°; C2-O7-C8-C9 78°; O7-C8-C9-C10 76° | 0.14 |
| 4 | O1-C2-C3-N4 1°; C2-C3-N4-O5 90°; O1-C2-O7-C8 -1°; C2-O7-C8-C9 -180°; O7-C8-C9-C10 -83° | 0.40 |
| 5 | O1-C2-C3-N4 0°; C2-C3-N4-O5 91°; O1-C2-O7-C8 0°; C2-O7-C8-C9 -176°; O7-C8-C9-C10 151° | 0.40 |

## O=C(C[N+](=O)[O-])OCCCl

| conformer | shape | energy above the lowest (kcal/mol) |
| --- | --- | --- |
| 1 | O1-C2-C3-N4 5°; C2-C3-N4-O5 87°; O1-C2-O7-C8 1°; C2-O7-C8-C9 78°; O7-C8-C9-Cl10 61° | 0.00 |
| 2 | O1-C2-C3-N4 -140°; C2-C3-N4-O5 57°; O1-C2-O7-C8 5°; C2-O7-C8-C9 82°; O7-C8-C9-Cl10 176° | 0.18 |
| 3 | O1-C2-C3-N4 -7°; C2-C3-N4-O5 -84°; O1-C2-O7-C8 -1°; C2-O7-C8-C9 81°; O7-C8-C9-Cl10 175° | 0.32 |
| 4 | O1-C2-C3-N4 6°; C2-C3-N4-O5 87°; O1-C2-O7-C8 2°; C2-O7-C8-C9 179°; O7-C8-C9-Cl10 -67° | 0.41 |
| 5 | O1-C2-C3-N4 1°; C2-C3-N4-O5 -90°; O1-C2-O7-C8 0°; C2-O7-C8-C9 179°; O7-C8-C9-Cl10 -180° | 0.77 |

## O=C(C[N+](=O)[O-])OCCc1ccccc1

| conformer | shape | energy above the lowest (kcal/mol) |
| --- | --- | --- |
| 1 | O1-C2-C3-N4 169°; C2-C3-N4-O5 96°; O1-C2-O7-C8 2°; C2-O7-C8-C9 162°; O7-C8-C9-C10 -65° | 0.00 |
| 2 | O1-C2-C3-N4 -5°; C2-C3-N4-O5 -84°; O1-C2-O7-C8 7°; C2-O7-C8-C9 69°; O7-C8-C9-C10 45° | 0.16 |
| 3 | O1-C2-C3-N4 4°; C2-C3-N4-O5 86°; O1-C2-O7-C8 -1°; C2-O7-C8-C9 -81°; O7-C8-C9-C10 -179° | 0.39 |
| 4 | O1-C2-C3-N4 -141°; C2-C3-N4-O5 59°; O1-C2-O7-C8 5°; C2-O7-C8-C9 82°; O7-C8-C9-C10 178° | 0.46 |

## O=C(C[SiH3])OCCl

| conformer | shape | energy above the lowest (kcal/mol) |
| --- | --- | --- |
| 1 | O1-C2-C3-Si4 -23°; O1-C2-O5-C6 -3°; C2-O5-C6-Cl7 -84° | 0.00 |
| 2 | O1-C2-C3-Si4 12°; O1-C2-O5-C6 4°; C2-O5-C6-Cl7 84° | 0.06 |
| 3 | O1-C2-C3-Si4 91°; O1-C2-O5-C6 -1°; C2-O5-C6-Cl7 179° | 0.66 |
| 4 | O1-C2-C3-Si4 -1°; O1-C2-O5-C6 0°; C2-O5-C6-Cl7 -180° | 1.75 |
| 5 | O1-C2-C3-Si4 6°; O1-C2-O5-C6 -175°; C2-O5-C6-Cl7 80° | 5.84 |

## O=C(C[SiH3])OCc1ccc(Cl)cc1

| conformer | shape | energy above the lowest (kcal/mol) |
| --- | --- | --- |
| 1 | O1-C2-C3-Si4 92°; O1-C2-O5-C6 -6°; C2-O5-C6-C7 -82°; O5-C6-C7-C8 -78° | 0.00 |
| 2 | O1-C2-C3-Si4 87°; O1-C2-O5-C6 -6°; C2-O5-C6-C7 -81°; O5-C6-C7-C8 -76° | 0.03 |
| 3 | O1-C2-C3-Si4 95°; O1-C2-O5-C6 1°; C2-O5-C6-C7 88°; O5-C6-C7-C8 -92° | 0.41 |
| 4 | O1-C2-C3-Si4 88°; O1-C2-O5-C6 -1°; C2-O5-C6-C7 -178°; O5-C6-C7-C8 -92° | 1.15 |
| 5 | O1-C2-C3-Si4 -16°; O1-C2-O5-C6 3°; C2-O5-C6-C7 84°; O5-C6-C7-C8 79° | 1.36 |